Computed proton affinities (gas phase, 298.15 K, machine-learned potential, ±0.019 eV)

**C=CCCC(=O)O**

ion formed	atom	proton affinity (eV)
C=CCCC(O)=[OH+]	O	8.631

**C=CC=NN(C)C**

ion formed	atom	proton affinity (eV)
C=CC=N[NH+](C)C	N	9.624
C=CC=[NH+]N(C)C	N	9.562

**CC(CN(C)C)C(N)=O**

ion formed	atom	proton affinity (eV)
CC(C[NH+](C)C)C(N)=O	N	10.336

**CC(CC#N)N=[N+]=[N-]**

ion formed	atom	proton affinity (eV)
CC(CC#[NH+])N=[N+]=[N-]	N	8.211

**C=CC=CN(C)C**

ion formed	atom	proton affinity (eV)
C=CC=C[NH+](C)C	N	9.567

**F[SiH2]OCC1CC1**

ion formed	atom	proton affinity (eV)
F[SiH2][OH+]CC1CC1	O	8.224

**PC=CC1CCC1**

ion formed	atom	proton affinity (eV)
[PH3+]C=CC1CCC1	P	9.106